# Calculated conformers (isolated molecules, atoms numbered as in the SMILES, hydrogens last, ±0.4 kJ/mol)

## O=[N+]([O-])[C@H]1CCC=C[C@@H]1C1CC1

{"conformer": "1", "shape": "O1-N2-C4-C5 -64°; C8-C9-C10-C11 83°", "energy_above_the_lowest_kj_per_mol": 0.00}
{"conformer": "2", "shape": "O1-N2-C4-C5 -65°; C8-C9-C10-C11 34°", "energy_above_the_lowest_kj_per_mol": 7.39}
{"conformer": "3", "shape": "O1-N2-C4-C5 -119°; C8-C9-C10-C11 154°", "energy_above_the_lowest_kj_per_mol": 7.81}
{"conformer": "4", "shape": "O1-N2-C4-C5 -80°; C8-C9-C10-C11 -140°", "energy_above_the_lowest_kj_per_mol": 11.72}
{"conformer": "5", "shape": "O1-N2-C4-C5 -119°; C8-C9-C10-C11 33°", "energy_above_the_lowest_kj_per_mol": 11.82}

## O=[N+]([O-])[C@H]1CCC=C[C@H]1CO

{"conformer": "1", "shape": "O1-N2-C4-C5 150°; C8-C9-C10-O11 -175°; C9-C10-O11-H22 -81°; hydrogen bond O11-H···O1 2.11 Å", "energy_above_the_lowest_kj_per_mol": 0.00}
{"conformer": "2", "shape": "O1-N2-C4-C5 145°; C8-C9-C10-O11 66°; C9-C10-O11-H22 82°; hydrogen bond O11-H···O3 2.17 Å", "energy_above_the_lowest_kj_per_mol": 1.69}
{"conformer": "3", "shape": "O1-N2-C4-C5 89°; C8-C9-C10-O11 -179°; C9-C10-O11-H22 -169°", "energy_above_the_lowest_kj_per_mol": 6.19}
{"conformer": "4", "shape": "O1-N2-C4-C5 161°; C8-C9-C10-O11 -57°; C9-C10-O11-H22 -177°", "energy_above_the_lowest_kj_per_mol": 6.43}
{"conformer": "5", "shape": "O1-N2-C4-C5 -21°; C8-C9-C10-O11 -56°; C9-C10-O11-H22 74°", "energy_above_the_lowest_kj_per_mol": 7.53}